## Deprotonation enthalpies (calculated, gas phase, 298.15 K, ±0.4 kcal/mol)

### COC(C)C=O

| ion formed | atom | deprotonation enthalpy (kcal/mol) |
| --- | --- | --- |
| CO[C-](C)C=O | C | 364.2 |

### N#CCSCC#N

| ion formed | atom | deprotonation enthalpy (kcal/mol) |
| --- | --- | --- |
| N#C[CH-]SCC#N | C | 344.5 |

### OCC(CO)C1CCC1

| ion formed | atom | deprotonation enthalpy (kcal/mol) |
| --- | --- | --- |
| [O-]CC(CO)C1CCC1 | O | 358.6 |

### CC=CCC#N

| ion formed | atom | deprotonation enthalpy (kcal/mol) |
| --- | --- | --- |
| CC=C[CH-]C#N | C | 359.5 |

### CC(=O)NC1CCN1

| ion formed | atom | deprotonation enthalpy (kcal/mol) |
| --- | --- | --- |
| CC(=O)[N-]C1CCN1 | N | 356.9 |
| [CH2-]C(=O)NC1CCN1 | C | 374.2 |
| CC(=O)NC1CC[N-]1 | N | 380.7 |

### O=[N+]([O-])C1COCO1

| ion formed | atom | deprotonation enthalpy (kcal/mol) |
| --- | --- | --- |
| O=[N+]([O-])[C-]1COCO1 | C | 355.9 |